Calculated tautomers (gas phase, 298.15 K, ±1.9 kJ/mol):

tautomer A,tautomer B,ΔH (A to B) (kJ/mol),ΔG (A to B) (kJ/mol)
CC(=O)NCNS(C)(=O)=O,CC(O)=NCNS(C)(=O)=O,60,64
CC(=O)NCNS(C)(=O)=O,C=C(O)NCNS(C)(=O)=O,115,118